Calculated forces (±0.009 eV/Å), one bond to hydrogen stretched or pressed. Atoms in the order of the SMILES, hydrogens last

molecule,bond,relaxed length (Å),length (Å),"force on H, away from its neighbour (eV/Å)",energy above the relaxed shape (eV)
CS[C@H](NC(N)=O)C(=O)O,C1–H11,1.09,1.42,-4.45,0.99
C=CC[C@H](Nc1ccc(C(F)(F)F)cc1)C(=O)O,O18–H30,0.97,1.06,-3.44,0.18
C=C[C@@H](C[C@@H](C=C)C(=O)OC)C(C)=O,C11–H26,1.09,1.00,3.73,0.15
CS/C=C\C(=O)Cc1ccc(N)cc1,C10–H23,1.08,0.95,6.64,0.38